## Conformers, calculated (gas phase, atoms numbered as in the SMILES, hydrogens last, from a machine-learned potential, ±0.1 kcal/mol)

### COC(=O)[C@@H]1COC(=O)[C@@H]1C1CC1

{"conformer": "1", "shape": "C1-O2-C3-O4 3°; O2-C3-C5-C6 -166°; C8-C10-C11-C12 83°", "relative_energy_kcal_per_mol": 0.00}
{"conformer": "2", "shape": "C1-O2-C3-O4 -3°; O2-C3-C5-C6 39°; C8-C10-C11-C12 -30°", "relative_energy_kcal_per_mol": 1.27}
{"conformer": "3", "shape": "C1-O2-C3-O4 4°; O2-C3-C5-C6 -154°; C8-C10-C11-C12 -33°", "relative_energy_kcal_per_mol": 1.29}
{"conformer": "4", "shape": "C1-O2-C3-O4 0°; O2-C3-C5-C6 -17°; C8-C10-C11-C12 -30°", "relative_energy_kcal_per_mol": 1.29}
{"conformer": "5", "shape": "C1-O2-C3-O4 -3°; O2-C3-C5-C6 20°; C8-C10-C11-C12 86°", "relative_energy_kcal_per_mol": 1.29}

### COC(=O)[C@@H]1COC(=O)[C@H]1C1CC1

{"conformer": "1", "shape": "C1-O2-C3-O4 1°; O2-C3-C5-C6 -120°; C8-C10-C11-C12 -86°", "relative_energy_kcal_per_mol": 0.00}
{"conformer": "2", "shape": "C1-O2-C3-O4 0°; O2-C3-C5-C6 -106°; C8-C10-C11-C12 -86°", "relative_energy_kcal_per_mol": 0.01}
{"conformer": "3", "shape": "C1-O2-C3-O4 0°; O2-C3-C5-C6 68°; C8-C10-C11-C12 -158°", "relative_energy_kcal_per_mol": 1.13}
{"conformer": "4", "shape": "C1-O2-C3-O4 1°; O2-C3-C5-C6 -177°; C8-C10-C11-C12 31°", "relative_energy_kcal_per_mol": 1.26}
{"conformer": "5", "shape": "C1-O2-C3-O4 -1°; O2-C3-C5-C6 -70°; C8-C10-C11-C12 -43°", "relative_energy_kcal_per_mol": 1.35}

### FC(F)[C@@H](c1nc(Cl)nnc1Br)C(F)(F)F

{"conformer": "1", "shape": "F1-C2-C4-C5 176°; C2-C4-C5-N6 42°; C2-C4-C13-F14 -49°", "relative_energy_kcal_per_mol": 0.00}
{"conformer": "2", "shape": "F1-C2-C4-C5 66°; C2-C4-C5-N6 84°; C2-C4-C13-F14 -176°", "relative_energy_kcal_per_mol": 2.11}
{"conformer": "3", "shape": "F1-C2-C4-C5 51°; C2-C4-C5-N6 53°; C2-C4-C13-F14 169°", "relative_energy_kcal_per_mol": 2.75}
{"conformer": "4", "shape": "F1-C2-C4-C5 154°; C2-C4-C5-N6 -133°; C2-C4-C13-F14 178°", "relative_energy_kcal_per_mol": 3.35}
{"conformer": "5", "shape": "F1-C2-C4-C5 152°; C2-C4-C5-N6 37°; C2-C4-C13-F14 -71°", "relative_energy_kcal_per_mol": 3.39}

### O=CCOCc1ccc(F)cc1

{"conformer": "1", "shape": "O1-C2-C3-O4 176°; C2-C3-O4-C5 -179°; C3-O4-C5-C6 -67°; O4-C5-C6-C7 123°", "relative_energy_kcal_per_mol": 0.00}
{"conformer": "2", "shape": "O1-C2-C3-O4 5°; C2-C3-O4-C5 -72°; C3-O4-C5-C6 -63°; O4-C5-C6-C7 128°", "relative_energy_kcal_per_mol": 0.12}
{"conformer": "3", "shape": "O1-C2-C3-O4 -2°; C2-C3-O4-C5 76°; C3-O4-C5-C6 -164°; O4-C5-C6-C7 66°", "relative_energy_kcal_per_mol": 0.61}
{"conformer": "4", "shape": "O1-C2-C3-O4 -177°; C2-C3-O4-C5 -180°; C3-O4-C5-C6 -178°; O4-C5-C6-C7 47°", "relative_energy_kcal_per_mol": 0.76}

### CN(c1cnnc2c1CCC2)[C@@H]1CCC[C@H]2CCC[C@H]21

{"conformer": "1", "shape": "C1-N2-C3-C4 -7°; C1-N2-C12-C13 59°", "relative_energy_kcal_per_mol": 0.00}
{"conformer": "2", "shape": "C1-N2-C3-C4 -153°; C1-N2-C12-C13 75°", "relative_energy_kcal_per_mol": 0.30}
{"conformer": "3", "shape": "C1-N2-C3-C4 -11°; C1-N2-C12-C13 55°; N2 on C12 axial; C17 on C16 equatorial; C19 on C20 axial", "relative_energy_kcal_per_mol": 0.54}
{"conformer": "4", "shape": "C1-N2-C3-C4 117°; C1-N2-C12-C13 162°; N2 on C12 axial; C17 on C16 equatorial; C19 on C20 axial", "relative_energy_kcal_per_mol": 0.60}

### COB(O)[C@@H]1CCC[C@@H](C=O)C1

{"conformer": "1", "shape": "C1-O2-B3-O4 0°; O2-B3-O4-H16 -180°; O2-B3-C5-C6 -180°; C8-C9-C10-O11 -8°; B3 on C5 equatorial; C10 on C9 axial", "relative_energy_kcal_per_mol": 0.00}
{"conformer": "2", "shape": "C1-O2-B3-O4 -1°; O2-B3-O4-H16 1°; O2-B3-C5-C6 145°; C8-C9-C10-O11 1°; B3 on C5 axial; C10 on C9 equatorial", "relative_energy_kcal_per_mol": 1.54}
{"conformer": "3", "shape": "C1-O2-B3-O4 1°; O2-B3-O4-H16 -1°; O2-B3-C5-C6 -9°; C8-C9-C10-O11 -10°; B3 on C5 equatorial; C10 on C9 axial", "relative_energy_kcal_per_mol": 2.15}
{"conformer": "4", "shape": "C1-O2-B3-O4 -1°; O2-B3-O4-H16 1°; O2-B3-C5-C6 133°; C8-C9-C10-O11 134°; B3 on C5 equatorial; C10 on C9 axial", "relative_energy_kcal_per_mol": 2.22}
{"conformer": "5", "shape": "C1-O2-B3-O4 0°; O2-B3-O4-H16 1°; O2-B3-C5-C6 122°; C8-C9-C10-O11 136°; B3 on C5 equatorial; C10 on C9 axial", "relative_energy_kcal_per_mol": 2.25}